**Computed effects of one substituent (gas phase, 298.15 K, ±0.5 kcal/mol)**

Bond dissociation enthalpy

substituent: molecule | product | bond dissociation enthalpy (kcal/mol)
tert-butyl: CC(C)(C)N1CCC(CN)C1 | CC(C)(C)N1[CH]CC(CN)C1 + [H] | 89.4
hydroxymethyl: NCC1CCN(CO)C1 | NCC1C[CH]N(CO)C1 + [H] | 90.3
H: NCC1CCNC1 | NCC1C[CH]NC1 + [H] | 90.3
dimethylamino: CN(C)N1CCC(CN)C1 | CN(C)N1[CH]CC(CN)C1 + [H] | 90.6
methyl: CN1CCC(CN)C1 | CN1[CH]CC(CN)C1 + [H] | 90.8
aminomethyl: NCC1CCN(CN)C1 | NCC1C[CH]N(CN)C1 + [H] | 90.9
ethynyl: C#CN1CCC(CN)C1 | C#CN1[CH]CC(CN)C1 + [H] | 91.0
methylthio: CSN1CCC(CN)C1 | CSN1[CH]CC(CN)C1 + [H] | 91.0
ethyl: CCN1CCC(CN)C1 | CCN1[CH]CC(CN)C1 + [H] | 91.1
cyclopropyl: NCC1CCN(C2CC2)C1 | NCC1C[CH]N(C2CC2)C1 + [H] | 91.3
amino: NCC1CCN(N)C1 | NCC1C[CH]N(N)C1 + [H] | 91.7
benzyl: NCC1CCN(Cc2ccccc2)C1 | NCC1C[CH]N(Cc2ccccc2)C1 + [H] | 91.7
carbamoyl: NCC1CCN(C(N)=O)C1 | NCC1C[CH]N(C(N)=O)C1 + [H] | 92.1
acetamido: CC(=O)NN1CCC(CN)C1 | CC(=O)NN1[CH]CC(CN)C1 + [H] | 92.2
methoxycarbonyl: COC(=O)N1CCC(CN)C1 | COC(=O)N1[CH]CC(CN)C1 + [H] | 92.3
cyano: N#CN1CCC(CN)C1 | N#CN1[CH]CC(CN)C1 + [H] | 92.6
carboxy: NCC1CCN(C(=O)O)C1 | NCC1C[CH]N(C(=O)O)C1 + [H] | 92.6
methylsulfonyl: CS(=O)(=O)N1CCC(CN)C1 | CS(=O)(=O)N1[CH]CC(CN)C1 + [H] | 92.8
methoxy: CON1CCC(CN)C1 | CON1[CH]CC(CN)C1 + [H] | 93.1
hydroxy: NCC1CCN(O)C1 | NCC1C[CH]N(O)C1 + [H] | 93.4

bromo: BrC1C=CCCC1 | BrC1C=C[CH]CC1 + [H] | 83.0
amino: NC1C=CCCC1 | NC1C=C[CH]CC1 + [H] | 83.7
allyl: C=CCC1C=CCCC1 | C=CCC1C=C[CH]CC1 + [H] | 83.8
methoxymethyl: COCC1C=CCCC1 | COCC1C=C[CH]CC1 + [H] | 83.8
cyclopropyl: C1=CC(C2CC2)CCC1 | [CH]1C=CC(C2CC2)CC1 + [H] | 83.8
carboxymethyl: O=C(O)CC1C=CCCC1 | O=C(O)CC1C=C[CH]CC1 + [H] | 83.9
acetyl: CC(=O)C1C=CCCC1 | CC(=O)C1C=C[CH]CC1 + [H] | 83.9
propargyl: C#CCC1C=CCCC1 | C#CCC1C=C[CH]CC1 + [H] | 83.9
vinyl: C=CC1C=CCCC1 | C=CC1C=C[CH]CC1 + [H] | 83.9
dimethylamino: CN(C)C1C=CCCC1 | CN(C)C1C=C[CH]CC1 + [H] | 84.0
chloromethyl: ClCC1C=CCCC1 | ClCC1C=C[CH]CC1 + [H] | 84.0
methoxy: COC1C=CCCC1 | COC1C=C[CH]CC1 + [H] | 84.0
formyl: O=CC1C=CCCC1 | O=CC1C=C[CH]CC1 + [H] | 84.1
2-hydroxyethyl: OCCC1C=CCCC1 | OCCC1C=C[CH]CC1 + [H] | 84.1
4-(trifluoromethyl)phenyl: FC(F)(F)c1ccc(C2C=CCCC2)cc1 | FC(F)(F)c1ccc(C2C=C[CH]CC2)cc1 + [H] | 84.1
4-nitrophenyl: O=[N+]([O-])c1ccc(C2C=CCCC2)cc1 | O=[N+]([O-])c1ccc(C2C=C[CH]CC2)cc1 + [H] | 84.1
methoxycarbonyl: COC(=O)C1C=CCCC1 | COC(=O)C1C=C[CH]CC1 + [H] | 84.2
fluoro: FC1C=CCCC1 | FC1C=C[CH]CC1 + [H] | 84.2
trifluoromethyl: FC(F)(F)C1C=CCCC1 | FC(F)(F)C1C=C[CH]CC1 + [H] | 84.2
methylsulfonyl: CS(=O)(=O)C1C=CCCC1 | CS(=O)(=O)C1C=C[CH]CC1 + [H] | 84.3

Exchange of chlorine for hydroxyl with O

substituent: molecule | product | reaction enthalpy (kcal/mol)
mercapto: SC(Cl)Cc1ccc(Cl)cc1 | OC(S)Cc1ccc(Cl)cc1 + Cl | 1.1
formyl: O=CC(Cl)Cc1ccc(Cl)cc1 | O=CC(O)Cc1ccc(Cl)cc1 + Cl | 1.5
4-cyanophenyl: N#Cc1ccc(C(Cl)Cc2ccc(Cl)cc2)cc1 | N#Cc1ccc(C(O)Cc2ccc(Cl)cc2)cc1 + Cl | 3.8
2-hydroxyethyl: OCCC(Cl)Cc1ccc(Cl)cc1 | OCCC(O)Cc1ccc(Cl)cc1 + Cl | 3.9
cyclopropyl: Clc1ccc(CC(Cl)C2CC2)cc1 | OC(Cc1ccc(Cl)cc1)C1CC1 + Cl | 4.6
H: ClCCc1ccc(Cl)cc1 | OCCc1ccc(Cl)cc1 + Cl | 5.3
trimethylsilyl: C[Si](C)(C)C(Cl)Cc1ccc(Cl)cc1 | C[Si](C)(C)C(O)Cc1ccc(Cl)cc1 + Cl | 7.7